## Bonds broken and formed, calculated (isolated molecules, 298.15 K, bond dissociation enthalpies in kJ/mol, ±1.9 kJ/mol)

C#CC(O)(O)CCN + C -> C#CC(O)(CCN)OC + [H][H]: ΔH 97 kJ/mol
  broken: O-H in C#CC(O)(O)CCN 463, C-H in C 438
  formed: O-C in C#CC(O)(CCN)OC 369, H-H in [H][H] 435

CC(=N)OCCl + [H][H] -> C + N=COCCl: ΔH -21 kJ/mol
  broken: C-C in CC(=N)OCCl 400, H-H in [H][H] 435
  formed: C-H in C 438, C-H in N=COCCl 418

CCCNCCO + Cl -> CC(Cl)CNCCO + [H][H]: ΔH 49 kJ/mol
  broken: C-H in CCCNCCO 414, Cl-H in Cl 431
  formed: C-Cl in CC(Cl)CNCCO 361, H-H in [H][H] 435